Bond lengths and angles, calculated (isolated molecules, atoms numbered as in the SMILES, hydrogens last)

**C[C@H]1CN[C@H](CNC2(C(=O)O[C@H]3C[C@@H]3C(F)F)CCCCC2)C1**

bond	length (Å)
C1-C2	1.517
C2-C3	1.521
C3-N4	1.461
N4-C5	1.478
C5-C6	1.521
C6-N7	1.450
N7-C8	1.455
C8-C9	1.526
C9=O10	1.202
C9-O11	1.353
O11-C12	1.408
C12-C13	1.486
C13-C14	1.513
C14-C15	1.491
C15-F16	1.363
C15-F17	1.357
C8-C18	1.536
C18-C19	1.524
C19-C20	1.526
C20-C21	1.525
C21-C22	1.527
C5-C23	1.541
C23-C2	1.531
C22-C8	1.539
C14-C12	1.493

angle	value (degrees)
C1-C2-C3	114.2
C1-C2-C23	114.3
C3-C2-C23	101.7
C2-C3-N4	102.5
C3-N4-C5	107.6
N4-C5-C6	109.5
N4-C5-C23	104.6
C6-C5-C23	113.3
C5-C6-N7	109.0
C6-N7-C8	116.2
N7-C8-C9	108.7
N7-C8-C18	114.9
N7-C8-C22	108.1
C9-C8-C18	108.7

**C#CCCC(=O)[C@H](O)C1CC1**

bond	length (Å)
C1#C2	1.205
C2-C3	1.461
C3-C4	1.525
C4-C5	1.505
C5=O6	1.214
C5-C7	1.523
C7-O8	1.401
C7-C9	1.516
C9-C10	1.498
C10-C11	1.505
C11-C9	1.502

angle	value (degrees)
C1-C2-C3	178.6
C2-C3-C4	111.4
C3-C4-C5	112.4
C4-C5-O6	122.4
C4-C5-C7	118.2
O6-C5-C7	119.4
C5-C7-O8	109.4
C5-C7-C9	110.2
O8-C7-C9	111.5
C7-C9-C10	119.5
C7-C9-C11	119.1
C10-C9-C11	60.2
C9-C10-C11	60.0
C10-C11-C9	59.8